Computed reaction energies (isolated molecules, 298.15 K, ±4 kJ/mol)

reaction: reaction enthalpy (kJ/mol)
CSc1cc2cccc(Cc3ccccc3)c2[nH]1 + O[N+](=O)[O-] = CSc1cc2cccc(Cc3ccccc3[N+](=O)[O-])c2[nH]1 + O: -118.2
CSc1cc2cccc(Cc3ccccc3)c2[nH]1 + ClCl = ClCSc1cc2cccc(Cc3ccccc3)c2[nH]1 + Cl: -119.0
CSc1cc2cccc(Cc3ccccc3)c2[nH]1 + ClCl = CSc1cc2cccc(Cc3ccc(Cl)cc3)c2[nH]1 + Cl: -122.7
CSc1cc2cccc(Cc3ccccc3)c2[nH]1 + ClCl = CSc1cc2cccc(C(Cl)c3ccccc3)c2[nH]1 + Cl: -117.5
CSc1cc2cccc(Cc3ccccc3)c2[nH]1 + O[N+](=O)[O-] = CSc1cc2cccc(Cc3ccc([N+](=O)[O-])cc3)c2[nH]1 + O: -127.0
CSc1cc2cccc(Cc3ccccc3)c2[nH]1 + ClCl = CSc1cc2c(Cl)ccc(Cc3ccccc3)c2[nH]1 + Cl: -126.6
CSc1cc2cccc(Cc3ccccc3)c2[nH]1 + C = CSc1cc2cccc(C)c2[nH]1 + Cc1ccccc1: 19.3
CSc1cc2cccc(Cc3ccccc3)c2[nH]1 + OO = CS(=O)c1cc2cccc(Cc3ccccc3)c2[nH]1 + O: -208.7
CSc1cc2cccc(F)c2[nH]1 + ClCl = CSc1cc2ccc(Cl)c(F)c2[nH]1 + Cl: -113.3
CSc1cc2cccc(F)c2[nH]1 + O[N+](=O)[O-] = CSc1cc2cc([N+](=O)[O-])cc(F)c2[nH]1 + O: -131.2
CSc1cc2cccc(F)c2[nH]1 + OO = CS(=O)c1cc2cccc(F)c2[nH]1 + O: -209.6
CSc1cc2cccc(F)c2[nH]1 + ClCl = CSc1cc2cc(Cl)cc(F)c2[nH]1 + Cl: -120.3
CSc1cc2cccc(F)c2[nH]1 + O[N+](=O)[O-] = CSc1cc2ccc([N+](=O)[O-])c(F)c2[nH]1 + O: -105.4
CSc1cc2cccc(F)c2[nH]1 + ClCl = Fc1cccc2cc(SCCl)[nH]c12 + Cl: -116.9
CSc1cc2cccc(N)c2[nH]1 + O[N+](=O)[O-] = CSc1cc2cc([N+](=O)[O-])cc(N)c2[nH]1 + O: -136.5
CSc1cc2cccc(N)c2[nH]1 + O[N+](=O)[O-] = CSc1[nH]c2c(N)cccc2c1[N+](=O)[O-] + O: -125.4
CSc1cc2cccc(N)c2[nH]1 + ClCl = CSc1cc2cc(Cl)cc(N)c2[nH]1 + Cl: -122.4
CSc1cc2cccc(N)c2[nH]1 + OO = CS(=O)c1cc2cccc(N)c2[nH]1 + O: -210.8
CSc1cc2cccc(N)c2[nH]1 + ClCl = Nc1cccc2cc(SCCl)[nH]c12 + Cl: -117.2
CSc1cc2cccc(N)c2[nH]1 + ClCl = CSc1cc2ccc(Cl)c(N)c2[nH]1 + Cl: -128.0
CSc1cc2cccc(NC(C)=O)c2[nH]1 + O[N+](=O)[O-] = CSc1cc2c([N+](=O)[O-])ccc(NC(C)=O)c2[nH]1 + O: -135.1
CSc1cc2cccc(NC(C)=O)c2[nH]1 + ClCl = CC(=O)Nc1cccc2cc(SCCl)[nH]c12 + Cl: -113.3
CSc1cc2cccc(NC(C)=O)c2[nH]1 + ClCl = CSc1cc2c(Cl)ccc(NC(C)=O)c2[nH]1 + Cl: -126.1
CSc1cc2cccc(NC(C)=O)c2[nH]1 + C = CC + CSc1cc2cccc(NC=O)c2[nH]1: 36.7
CSc1cc2cccc(NC(C)=O)c2[nH]1 + ClCl = CSc1cc2ccc(Cl)c(NC(C)=O)c2[nH]1 + Cl: -126.5
CSc1cc2cccc(NC(C)=O)c2[nH]1 + ClCl = CSc1cc2cccc(NC(=O)CCl)c2[nH]1 + Cl: -111.4
CSc1cc2cccc(NC(C)=O)c2[nH]1 + O[N+](=O)[O-] = CSc1[nH]c2c(NC(C)=O)cccc2c1[N+](=O)[O-] + O: -126.4
CSc1cc2cccc(NC(C)=O)c2[nH]1 + O = CC(=O)O + CSc1cc2cccc(N)c2[nH]1: 20.7
CSc1cc2cccc(O)c2[nH]1 + ClCl = CSc1[nH]c2c(O)cccc2c1Cl + Cl: -116.8
CSc1cc2cccc(O)c2[nH]1 + O[N+](=O)[O-] = CSc1cc2c([N+](=O)[O-])ccc(O)c2[nH]1 + O: -136.5
CSc1cc2cccc(O)c2[nH]1 + O[N+](=O)[O-] = CSc1cc2ccc([N+](=O)[O-])c(O)c2[nH]1 + O: -152.9
CSc1cc2cccc(O)c2[nH]1 + OO = CS(=O)c1cc2cccc(O)c2[nH]1 + O: -208.7
CSc1cc2cccc(O)c2[nH]1 + ClCl = Oc1cccc2cc(SCCl)[nH]c12 + Cl: -115.6
CSc1cc2cccc(O)c2[nH]1 + ClCl = CSc1cc2ccc(Cl)c(O)c2[nH]1 + Cl: -127.1
CSc1cc2cccc(S(C)(=O)=O)c2[nH]1 + O[N+](=O)[O-] = CSc1cc2c([N+](=O)[O-])ccc(S(C)(=O)=O)c2[nH]1 + O: -125.3
CSc1cc2cccc(S(C)(=O)=O)c2[nH]1 + OO = CS(=O)c1cc2cccc(S(C)(=O)=O)c2[nH]1 + O: -203.5
CSc1cc2cccc(S(C)(=O)=O)c2[nH]1 + ClCl = CSc1cc2cc(Cl)cc(S(C)(=O)=O)c2[nH]1 + Cl: -118.6
CSc1cc2cccc(S(C)(=O)=O)c2[nH]1 + O[N+](=O)[O-] = CSc1[nH]c2c(S(C)(=O)=O)cccc2c1[N+](=O)[O-] + O: -119.9
CSc1cc2cccc(S(C)(=O)=O)c2[nH]1 + ClCl = CS(=O)(=O)c1cccc2cc(SCCl)[nH]c12 + Cl: -113.6
CSc1cc2cccc(S(C)(=O)=O)c2[nH]1 + ClCl = CSc1cc2c(Cl)ccc(S(C)(=O)=O)c2[nH]1 + Cl: -125.5
CSc1cc2cccc(S(C)(=O)=O)c2[nH]1 + ClCl = CSc1cc2cccc(S(=O)(=O)CCl)c2[nH]1 + Cl: -98.5
CSc1cc2cccc(S)c2[nH]1 + ClCl = Sc1cccc2cc(SCCl)[nH]c12 + Cl: -115.6
CSc1cc2cccc(S)c2[nH]1 + O[N+](=O)[O-] = CSc1cc2cc([N+](=O)[O-])cc(S)c2[nH]1 + O: -131.3
CSc1cc2cccc(S)c2[nH]1 + O[N+](=O)[O-] = CSc1[nH]c2c(S)cccc2c1[N+](=O)[O-] + O: -123.0
CSc1cc2cccc(S)c2[nH]1 + ClCl = CSc1cc2cc(Cl)cc(S)c2[nH]1 + Cl: -120.2
CSc1cc2cccc(S)c2[nH]1 + OO = CS(=O)c1cc2cccc(S)c2[nH]1 + O: -207.9
CSc1cc2cccc(S)c2[nH]1 + ClCl = CSc1[nH]c2c(S)cccc2c1Cl + Cl: -116.4
CSc1cc2ccccc2[nH]1 + ClCl = CSc1[nH]c2ccccc2c1Cl + Cl: -119.0
CSc1cc2ccccc2[nH]1 + O[N+](=O)[O-] = CSc1cc2cc([N+](=O)[O-])ccc2[nH]1 + O: -136.3
CSc1cc2ccccc2[nH]1 + OO = CS(=O)c1cc2ccccc2[nH]1 + O: -212.2
CSc1cc2ccccc2[nH]1 + O[N+](=O)[O-] = CSc1[nH]c2ccccc2c1[N+](=O)[O-] + O: -126.5
CSc1cc2ccccc2[nH]1 + ClCl = CSc1cc2cccc(Cl)c2[nH]1 + Cl: -127.6
CSc1cc2ccccc2[nH]1 + ClCl = ClCSc1cc2ccccc2[nH]1 + Cl: -118.5
CSc1cccc2cc(Br)[nH]c12 + Cl = CSc1cccc2cc(Cl)[nH]c12 + Br: 4.4
CSc1cccc2cc(Br)[nH]c12 + ClCl = ClCSc1cccc2cc(Br)[nH]c12 + Cl: -116.4
CSc1cccc2cc(Br)[nH]c12 + OO = CS(=O)c1cccc2cc(Br)[nH]c12 + O: -223.0
CSc1cccc2cc(Br)[nH]c12 + O[N+](=O)[O-] = CSc1ccc([N+](=O)[O-])c2cc(Br)[nH]c12 + O: -127.2
CSc1cccc2cc(Br)[nH]c12 + O[N+](=O)[O-] = CSc1cc([N+](=O)[O-])cc2cc(Br)[nH]c12 + O: -129.7
CSc1cccc2cc(Br)[nH]c12 + ClCl = CSc1cccc2c(Cl)c(Br)[nH]c12 + Cl: -112.1
CSc1cccc2cc(Br)[nH]c12 + ClCl = CSc1ccc(Cl)c2cc(Br)[nH]c12 + Cl: -124.9
CSc1cccc2cc(C(C)(C)C)[nH]c12 + O[N+](=O)[O-] = CSc1cc([N+](=O)[O-])cc2cc(C(C)(C)C)[nH]c12 + O: -135.0
CSc1cccc2cc(C(C)(C)C)[nH]c12 + C = CC(C)C + CSc1cccc2cc(C)[nH]c12: 18.7
CSc1cccc2cc(C(C)(C)C)[nH]c12 + ClCl = CC(C)(C)c1cc2cccc(SCCl)c2[nH]1 + Cl: -118.9
CSc1cccc2cc(C(C)(C)C)[nH]c12 + ClCl = CSc1c(Cl)ccc2cc(C(C)(C)C)[nH]c12 + Cl: -121.6
CSc1cccc2cc(C(C)(C)C)[nH]c12 + ClCl = CSc1cccc2c(Cl)c(C(C)(C)C)[nH]c12 + Cl: -112.7
CSc1cccc2cc(C(C)(C)C)[nH]c12 + C = CC + CSc1cccc2cc(C(C)C)[nH]c12: 21.7
CSc1cccc2cc(C(C)(C)C)[nH]c12 + ClCl = CSc1cccc2cc(C(C)(C)CCl)[nH]c12 + Cl: -120.5
CSc1cccc2cc(C(C)(C)C)[nH]c12 + OO = CS(=O)c1cccc2cc(C(C)(C)C)[nH]c12 + O: -225.4
CSc1cccc2cc(C(C)C)[nH]c12 + ClCl = CSc1cccc2cc(C(C)CCl)[nH]c12 + Cl: -121.8
CSc1cccc2cc(C(C)C)[nH]c12 + ClCl = CSc1cccc2cc(C(C)(C)Cl)[nH]c12 + Cl: -135.8
CSc1cccc2cc(C(C)C)[nH]c12 + OO = CC(C)c1cc2cccc(S(C)=O)c2[nH]1 + O: -225.3
CSc1cccc2cc(C(C)C)[nH]c12 + C = CCC + CSc1cccc2cc(C)[nH]c12: 15.8
CSc1cccc2cc(C(C)C)[nH]c12 + O[N+](=O)[O-] = CSc1ccc([N+](=O)[O-])c2cc(C(C)C)[nH]c12 + O: -133.0
CSc1cccc2cc(C(C)C)[nH]c12 + ClCl = CSc1cccc2c(Cl)c(C(C)C)[nH]c12 + Cl: -118.7
CSc1cccc2cc(C(C)C)[nH]c12 + ClCl = CSc1c(Cl)ccc2cc(C(C)C)[nH]c12 + Cl: -122.3
CSc1cccc2cc(C(C)C)[nH]c12 + O[N+](=O)[O-] = CSc1c([N+](=O)[O-])ccc2cc(C(C)C)[nH]c12 + O: -118.4
CSc1cccc2cc(C)[nH]c12 + ClCl = CSc1ccc(Cl)c2cc(C)[nH]c12 + Cl: -126.9
CSc1cccc2cc(C)[nH]c12 + ClCl = CSc1cc(Cl)cc2cc(C)[nH]c12 + Cl: -122.3
CSc1cccc2cc(C)[nH]c12 + ClCl = Cc1cc2cccc(SCCl)c2[nH]1 + Cl: -117.6
CSc1cccc2cc(C)[nH]c12 + ClCl = CSc1cccc2cc(CCl)[nH]c12 + Cl: -111.9
CSc1cccc2cc(C)[nH]c12 + O[N+](=O)[O-] = CSc1cc([N+](=O)[O-])cc2cc(C)[nH]c12 + O: -134.2
CSc1cccc2cc(C)[nH]c12 + OO = Cc1cc2cccc(S(C)=O)c2[nH]1 + O: -224.6
CSc1cccc2cc(C)[nH]c12 + O[N+](=O)[O-] = CSc1c([N+](=O)[O-])ccc2cc(C)[nH]c12 + O: -117.5